# Bonds broken and formed, computed (gas phase, 298.15 K, bond dissociation enthalpies in kJ/mol, ±2 kJ/mol)

CCCOC1CC1OC + hydrogen, [H][H] -> 1-propanol, CCCO + methoxycyclopropane, COC1CC1: ΔH -63 kJ/mol
  broken: O-C in CCCOC1CC1OC 395, H-H in hydrogen, [H][H] 435
  formed: O-H in 1-propanol, CCCO 438, C-H in methoxycyclopropane, COC1CC1 455

CCCc1ccccn1 + chlorine, ClCl -> 2-chloropyridine, Clc1ccccn1 + CCCCl: ΔH -86 kJ/mol
  broken: C-C in CCCc1ccccn1 416, Cl-Cl in chlorine, ClCl 242
  formed: C-Cl in 2-chloropyridine, Clc1ccccn1 388, C-Cl in CCCCl 356

CCCc1ccnnn1 + chlorine, ClCl -> hydrogen chloride, Cl + CCCc1cc(Cl)nnn1: ΔH -122 kJ/mol
  broken: H-C in CCCc1ccnnn1 449, Cl-Cl in chlorine, ClCl 242
  formed: H-Cl in hydrogen chloride, Cl 431, C-Cl in CCCc1cc(Cl)nnn1 382